# Calculated reaction thermochemistry (gas phase, 298.15 K, ±2 kJ/mol)

reaction	type	reaction enthalpy (kJ/mol)	ΔG (kJ/mol)
CNNc1nnon1 + ClCl ⇌ ClCNNc1nnon1 + Cl	chlorination of a saturated carbon	-142	-138
CP(C)CCC=O + C ⇌ CC=O + CCP(C)C	exchange of groups with methane	12	3
CP(C)CCC=O + [H][H] ⇌ CP(C)CCCO	hydrogenation of the C=O bond	-73	-33
CP(C)CCC=O + CO ⇌ COC(O)CCP(C)C	addition of methanol to the carbonyl group	-49	4
CP(C)CCC=O + CN ⇌ CN=CCCP(C)C + O	imine formation with methylamine	-17	-12